Bonds broken and formed, calculated (isolated molecules, 298.15 K, bond dissociation enthalpies in kcal/mol, ±0.5 kcal/mol)

C#CCC(N)(O)CCl + methane (C) -> C#CCC(C)(N)O + chloromethane (CCl)
Broken: C-C in C#CCC(N)(O)CCl 84.9, C-H in methane (C) 104.7
Formed: C-C in C#CCC(C)(N)O 87.8, C-H in chloromethane (CCl) 99.1
ΔH = 189.6 - 186.9 = 2.7 kcal/mol

C=C(C)C(N)(O)CC#N + ammonia (N) -> C=C(C)N + N#CCC(N)O
Broken: C-C in C=C(C)C(N)(O)CC#N 93.9, N-H in ammonia (N) 107.2
Formed: C-N in C=C(C)N 101.0, C-H in N#CCC(N)O 94.8
ΔH = 201.1 - 195.8 = 5.3 kcal/mol